Isomers (calculated, isolated molecules, 298.15 K, machine-learned potential, ±1.3 kJ/mol)

**C5H7NO2**

| isomer | enthalpy above the lowest of these (kJ/mol) |
| --- | --- |
| C#CCNOC(C)=O | 165.1 |
| COCc1ccon1 | 78.2 |
| C#CCNCC(=O)O | 26.5 |
| C#CN[C@H](C)C(=O)O | 16.6 |
| CCc1cc(O)on1 | 0.0 |

**C10H12ClNO2**

| isomer | enthalpy above the lowest of these (kJ/mol) |
| --- | --- |
| N[C@](O)(Cc1ccc(Cl)cc1)[C@@H]1CO1 | 2.3 |
| N[C@](O)(Cc1ccc(Cl)cc1)[C@H]1CO1 | 0.0 |